## Tautomeric equilibria (computed, isolated molecules, 298.15 K, ±0.4 kcal/mol)

tautomer A	tautomer B	ΔH (A to B) (kcal/mol)	ΔG (A to B) (kcal/mol)
CCCC(=O)N(C)CCC	CCC=C(O)N(C)CCC	25.5	25.7
CCCC(=O)N(C)CCN	CCC=C(O)N(C)CCN	21.4	21.7
CCCC(=O)N(C)CCl	CCC=C(O)N(C)CCl	22.8	23.4
CCCC(=O)N(C)CF	CCC=C(O)N(C)CF	23.0	23.7